Electron affinities of radicals, computed (isolated molecules, 298.15 K, machine-learned potential, ±2 kJ/mol)

radical,anion,electron affinity (kJ/mol)
C[N]C1CCCCC1C,C[N-]C1CCCCC1C,76.8
[O]CCSCC(F)(F)F,[O-]CCSCC(F)(F)F,248.8